**Geometry (computed, gas phase, Å, at the energy minimum)**

CS(=O)(=O)c1ocnc1NS(=O)(=O)c1cnnc(CCO)c1, C10H12N4O6S2

34
CS(=O)(=O)c1ocnc1NS(=O)(=O)c1cnnc(CCO)c1 C10H12N4O6S2
C 0.904 -0.751 -1.569
H 1.758 -0.786 3.684
C 0.484 -3.314 -2.541
S -0.072 -2.158 -1.340
H 0.161 -1.281 3.100
N -0.659 1.040 -2.249
C -2.786 1.312 0.619
O -2.651 2.445 -2.087
C -1.555 1.781 0.162
O 1.497 -0.653 1.641
O -0.428 3.415 -1.497
H 0.504 2.075 0.716
H 1.167 -1.460 1.234
H 3.638 0.716 -1.089
C 0.443 0.843 3.194
N -1.890 0.693 2.644
O 0.216 -2.705 -0.046
H -1.346 0.302 -2.377
H 1.533 -3.528 -2.355
H -3.669 1.354 -0.002
C -0.471 1.711 1.006
O -1.401 -1.735 -1.675
C -0.688 1.123 2.255
H 0.091 0.928 4.221
S -1.363 2.352 -1.493
N -2.944 0.806 1.838
C 0.568 0.545 -1.833
H -0.118 -4.210 -2.399
H 0.327 -2.896 -3.530
N 1.687 1.333 -1.665
C 2.610 0.498 -1.316
H 1.250 1.559 3.036
C 0.973 -0.565 2.959
O 2.234 -0.789 -1.246

Rotational constants (GHz): 0.307, 0.256, 0.204

CS(=O)(=O)c1ocnc1OC[C@@]1(F)C[C@@H](C(=O)c2ccon2)N1, C12H12FN3O6S

35
CS(=O)(=O)c1ocnc1OC[C@@]1(F)C[C@@H](C(=O)c2ccon2)N1 C12H12FN3O6S
O -1.343 -1.950 -3.432
F 2.430 -0.399 3.525
C -0.132 1.802 0.639
C -0.801 -2.416 -0.973
C -0.804 -4.338 -0.031
C 0.255 2.664 -0.504
O -1.214 1.254 0.666
H 0.636 -2.060 2.657
C 0.351 3.769 -2.365
S -1.162 -1.245 -2.204
H -3.012 0.107 -2.506
H -1.047 -5.381 0.065
H 1.039 2.695 2.155
O -1.273 -3.703 -1.108
H 2.145 -2.102 1.722
C 1.243 -1.527 1.925
O 0.510 -1.315 0.717
N -0.096 -3.616 0.780
H -3.435 -1.391 -1.639
O 1.452 4.038 -1.635
C 1.597 -0.155 2.447
O -0.176 -0.216 -2.076
C -2.717 -0.579 -1.713
H 0.297 4.260 -3.320
C -0.090 -2.373 0.192
N 0.501 0.712 2.802
H -1.388 2.482 -2.021
H -0.430 0.325 2.708
N 1.384 3.333 -0.455
H -2.587 -0.052 -0.771
H 2.248 0.541 0.435
C 2.147 0.884 1.460
H 3.062 1.356 1.801
C -0.454 2.907 -1.709
C 0.861 1.691 1.768

Rotational constants (GHz): 0.302, 0.228, 0.144

CS(=O)(=O)c1ocnc1OC[C@@]1(F)C[C@H](C(=O)c2ccon2)N1, C12H12FN3O6S

35
CS(=O)(=O)c1ocnc1OC[C@@]1(F)C[C@H](C(=O)c2ccon2)N1 C12H12FN3O6S
O -1.309 -5.115 -1.048
C 0.297 -1.722 0.981
C 0.763 -3.160 1.119
C 1.425 -0.692 1.195
H 1.208 0.755 -2.033
H -3.317 3.977 -0.159
H -0.076 -1.815 -1.151
N 0.985 3.338 -1.930
F 2.431 -1.279 -0.923
C 1.494 0.826 -0.985
S -1.383 3.948 1.179
H 1.044 -6.127 0.975
O -0.322 4.939 -1.099
H -3.604 3.377 1.499
C 1.404 -0.529 -0.329
O 1.644 -3.485 1.884
N -0.891 -3.915 -0.514
C 0.406 2.885 -0.768
H 2.351 -1.084 1.600
H 2.510 1.214 -0.916
H 1.097 0.199 1.721
H -2.817 2.311 0.298
C -0.578 -6.108 -0.505
N 0.140 -1.193 -0.385
C -0.390 3.862 -0.242
O -1.538 5.326 1.520
H -0.818 -7.099 -0.846
C -2.944 3.336 0.635
H -0.599 -1.603 1.594
C 0.071 -4.214 0.329
O -0.841 3.003 2.104
C 0.318 -5.612 0.375
H 0.729 5.243 -2.844
C 0.515 4.540 -2.059
O 0.594 1.673 -0.272

Rotational constants (GHz): 0.508, 0.102, 0.096

CS(=O)(=O)c1sc(/C=N/c2nnns2)nc1Sc1ccco1, C10H7N5O3S4

29
CS(=O)(=O)c1sc(/C=N/c2nnns2)nc1Sc1ccco1 C10H7N5O3S4
H 0.134 -4.241 1.213
C 0.306 -2.896 -0.479
C -1.524 -4.155 -0.317
N -1.516 2.805 1.458
S 3.686 0.775 -0.749
H -2.265 -4.859 0.017
N -4.918 3.330 2.261
S -2.955 4.723 2.716
N -4.605 4.442 2.817
C 2.059 0.655 -0.114
H -2.168 0.817 1.473
S 1.197 2.048 0.381
C -2.753 3.243 1.906
H 4.443 0.638 -2.929
C -0.132 1.025 0.747
O 4.413 -0.364 -0.283
S 1.844 -2.107 -0.356
C 1.293 -0.481 0.041
C -0.277 -3.840 0.305
N -3.899 2.624 1.731
C -1.385 1.545 1.269
H 2.835 1.420 -2.844
O 4.135 2.107 -0.478
C -1.599 -3.373 -1.422
C 3.449 0.599 -2.486
N 0.045 -0.258 0.535
O -0.487 -2.605 -1.551
H -2.341 -3.252 -2.189
H 2.984 -0.366 -2.675

Rotational constants (GHz): 0.276, 0.117, 0.086

CS(=O)(=O)c1sccc1S, C5H6O2S3

16
CS(=O)(=O)c1sccc1S C5H6O2S3
O 0.188 2.661 -0.620
C -0.298 0.150 -0.513
C 0.945 1.461 1.560
H -0.034 1.677 1.978
H 2.222 -1.011 -0.392
H -3.361 -1.413 -1.128
H 1.655 2.246 1.809
C -2.350 -1.118 -0.903
S 1.420 -2.043 -0.094
C -0.080 -1.209 -0.446
O 2.107 1.079 -0.719
C -1.280 -1.937 -0.676
H -1.329 -3.015 -0.687
H 1.313 0.491 1.888
S -1.938 0.534 -0.857
S 0.820 1.447 -0.200

Rotational constants (GHz): 1.138, 0.916, 0.573

CS(=O)(=O)c1sncc1CC(=O)c1nc(N)cnc1OCC=O, C12H12N4O5S2

35
CS(=O)(=O)c1sncc1CC(=O)c1nc(N)cnc1OCC=O C12H12N4O5S2
O -1.356 0.370 -1.205
C -0.428 0.080 3.411
H 0.668 0.123 -4.052
C 0.726 3.791 0.226
O 1.506 -1.164 -0.584
S -1.113 -2.734 -3.954
O -2.072 0.263 -3.587
H -0.248 3.301 0.050
N -0.841 -4.166 -3.213
H 2.502 3.028 -0.671
C 0.454 0.520 -3.063
C 0.551 -1.203 0.158
N -1.055 -0.436 4.529
O 1.543 1.499 0.198
C -0.716 -2.627 -1.457
N -0.273 -0.723 2.361
N 0.720 1.858 2.319
H 0.363 1.604 -3.100
H -1.522 0.233 5.116
O 0.832 4.982 0.356
C 1.926 2.868 0.239
H 2.546 3.092 1.105
H 1.197 0.214 -2.330
H -1.495 -1.793 0.355
C -0.569 -2.215 -0.027
H -0.065 2.060 4.213
H -1.611 -1.252 4.334
C -0.964 -1.804 -2.534
C 0.072 1.385 3.378
C -0.655 -3.966 -1.921
C 0.409 -0.268 1.311
H -0.337 -3.085 0.589
H -0.473 -4.820 -1.284
S -1.131 -0.058 -2.558
C 0.908 1.042 1.294

Rotational constants (GHz): 0.361, 0.161, 0.126